# Tautomeric equilibria, calculated (gas phase, 298.15 K, machine-learned potential, ±0.02 eV)

tautomer A: tautomer B, ΔH (A to B) (eV), ΔG (A to B) (eV), B at equilibrium (%)
- COc1cccc(NC(C)=O)n1: COc1cccc(=NC(C)=O)[nH]1, 0.540, 0.564, <1
- COc1cccc(NC(C)=O)n1: C=C(O)N=c1cccc(OC)[nH]1, 1.670, 1.698, <1
- COc1cccc(NC(C)=O)n1: C=C(O)Nc1cccc(OC)n1, 0.934, 0.974, <1
- COc1cccc(NC(C)=O)n1: COc1cccc(N=C(C)O)n1, 0.289, 0.332, <1
- CS(=O)(=O)c1cccc(N)n1: CS(=O)(=O)c1cccc(=N)[nH]1, 0.680, 0.679, <1